**Proton affinities of CCC1CC(F)CCO1 (computed, gas phase, 298.15 K, ±0.02 eV)**

ion formed: atom; proton affinity (eV)
- CCC1CC(F)CC[OH+]1: O; 8.569